**Bond strengths (calculated, gas phase, 298.15 K, some bonds left out, machine-learned potential, ±0.5 kcal/mol)**

NC(=O)c1cscc1Cl

bond	radicals formed	bond dissociation enthalpy (kcal/mol)
C-H	NC(=O)c1[c]scc1Cl + hydrogen atom, [H]	120.0
C-H	NC(=O)c1cs[c]c1Cl + hydrogen atom, [H]	119.3
N-H	[NH]C(=O)c1cscc1Cl + hydrogen atom, [H]	113.0
C-C	N[C]=O + Clc1[c]csc1	104.7
C-N	amino radical, [NH2] + O=[C]c1cscc1Cl	99.7
C-Cl	NC(=O)c1[c]csc1 + chlorine atom, [Cl]	96.4

COOCC1CCC1

bond	radicals formed	bond dissociation enthalpy (kcal/mol)
C-H	COOCC1[CH]CC1 + hydrogen atom, [H]	100.4
C-H	COOCC1C[CH]C1 + hydrogen atom, [H]	99.7
C-H	COOC[C]1CCC1 + hydrogen atom, [H]	98.3
C-O	CO[O] + [CH2]C1CCC1	67.8
C-O	methyl radical, [CH3] + [O]OCC1CCC1	66.4
O-O	methoxy radical, C[O] + [O]CC1CCC1	37.7

NCc1ccc(C2CC2)nn1

bond	radicals formed	bond dissociation enthalpy (kcal/mol)
C-C	NCc1cc[c]nn1 + [CH]1CC1	112.0
C-H	NCc1[c]cc(C2CC2)nn1 + hydrogen atom, [H]	111.1
C-H	NCc1c[c]c(C2CC2)nn1 + hydrogen atom, [H]	110.9
C-H	NCc1ccc(C2[CH]C2)nn1 + hydrogen atom, [H]	108.9
C-H	NCc1ccc([C]2CC2)nn1 + hydrogen atom, [H]	101.6
N-H	[NH]Cc1ccc(C2CC2)nn1 + hydrogen atom, [H]	99.6
C-C	[CH2]N + [c]1ccc(C2CC2)nn1	94.2
C-H	N[CH]c1ccc(C2CC2)nn1 + hydrogen atom, [H]	81.2
C-N	amino radical, [NH2] + [CH2]c1ccc(C2CC2)nn1	75.2

C=Cc1nc(C2CC2)cs1

bond	radicals formed	bond dissociation enthalpy (kcal/mol)
C-H	C=Cc1nc(C2CC2)[c]s1 + hydrogen atom, [H]	117.9
C-C	C=Cc1n[c]cs1 + [CH]1CC1	115.1
C-C	vinyl radical, [CH]=C + [c]1nc(C2CC2)cs1	114.9
C-H	[CH]=Cc1nc(C2CC2)cs1 + hydrogen atom, [H]	111.6
C-H	C=Cc1nc(C2[CH]C2)cs1 + hydrogen atom, [H]	108.3
C-H	C=[C]c1nc(C2CC2)cs1 + hydrogen atom, [H]	103.8
C-H	C=Cc1nc([C]2CC2)cs1 + hydrogen atom, [H]	98.5

COc1csnn1

bond	radicals formed	bond dissociation enthalpy (kcal/mol)
C-H	COc1[c]snn1 + hydrogen atom, [H]	120.0
C-O	methoxy radical, C[O] + [c]1csnn1	106.0
C-H	[CH2]Oc1csnn1 + hydrogen atom, [H]	99.1
C-O	methyl radical, [CH3] + [O]c1csnn1	63.1

CS(=O)(=O)COC(=O)C(O)C1CC1

bond	radicals formed	bond dissociation enthalpy (kcal/mol)
O-H	CS(=O)(=O)COC(=O)C([O])C1CC1 + hydrogen atom, [H]	110.8
C-H	CS(=O)(=O)COC(=O)C(O)C1[CH]C1 + hydrogen atom, [H]	109.4
C-H	CS(=O)(=O)COC(=O)C(O)[C]1CC1 + hydrogen atom, [H]	108.8
C-H	[CH2]S(=O)(=O)COC(=O)C(O)C1CC1 + hydrogen atom, [H]	105.0
C-O	CS(=O)(=O)C[O] + O=[C]C(O)C1CC1	101.8
C-H	CS(=O)(=O)[CH]OC(=O)C(O)C1CC1 + hydrogen atom, [H]	100.9
C-C	CS(=O)(=O)CO[C]=O + O[CH]C1CC1	91.1
C-O	CS(=O)(=O)COC(=O)[CH]C1CC1 + hydroxyl radical, [OH]	86.1
C-C	CS(=O)(=O)COC(=O)[CH]O + [CH]1CC1	85.6
C-H	CS(=O)(=O)COC(=O)[C](O)C1CC1 + hydrogen atom, [H]	80.1
C-S	methyl radical, [CH3] + O=C(OC[S](=O)=O)C(O)C1CC1	72.6
C-S	C[S](=O)=O + [CH2]OC(=O)C(O)C1CC1	67.6